Electron affinities of radicals, computed (gas phase, 298.15 K, ±2 kJ/mol)

| radical | anion | electron affinity (kJ/mol) |
| --- | --- | --- |
| CC(=O)C1CSC[C](C(N)=O)C1 | CC(=O)C1CSC[C-](C(N)=O)C1 | 172 |
| CC(=O)[C]1COC(F)(C(=O)O)N1 | CC(=O)[C-]1COC(F)(C(=O)O)N1 | 191 |
| CC(=O)[C]1CSCSC1 | CC(=O)[C-]1CSCSC1 | 198 |
| CC(=O)[C]1CSCC(C(N)=O)C1 | CC(=O)[C-]1CSCC(C(N)=O)C1 | 199 |
| [CH2]C(=O)C1CSCSC1 | [CH2-]C(=O)C1CSCSC1 | 224 |
| CC(=O)C1CSCC(C([NH])=O)C1 | CC(=O)C1CSCC(C([NH-])=O)C1 | 315 |
| CC(=O)C1COC(F)(C([O])=O)N1 | CC(=O)C1COC(F)(C(=O)[O-])N1 | 412 |